## Computed vibrations (gas phase, harmonic)

### COC(=O)[C@@]1(OC[N+](=O)[O-])NCNC[C@H]1O[C@H](C)F, C9H16FN3O6

Harmonic vibrations (cm^-1): 31, 40, 47, 56, 61, 69, 95, 111, 153, 156, 160, 175, 202, 218, 224, 270, 281, 315, 322, 354, 378, 402, 420, 470, 497, 510, 556, 566, 599, 612, 639, 720, 726, 744, 782, 825, 857, 885, 902, 915, 949, 975, 991, 1020, 1047, 1066, 1096, 1106, 1125, 1135, 1164, 1179, 1182, 1185, 1187, 1207, 1223, 1229, 1294, 1308, 1324, 1333, 1353, 1374, 1377, 1385, 1391, 1413, 1417, 1441, 1455, 1477, 1478, 1483, 1490, 1496, 1496, 1497, 1507, 1513, 1523, 1633, 1805, 2967, 3028, 3039, 3062, 3066, 3076, 3089, 3120, 3121, 3148, 3149, 3158, 3162, 3184, 3543, 3557
Zero-point energy: 737 kJ/mol
Entropy at 298.15 K (vibrations below 60 cm^-1 counted as 60): 598.8 J/(mol K)
Rotational constants (GHz): 0.593, 0.284, 0.225

### COC(=O)[C@@]1(OCc2cccnc2)[C@@H](O)CC[C@H]1OC, C14H19NO5

Harmonic vibrations (cm^-1): 19, 32, 47, 60, 72, 90, 101, 108, 139, 160, 179, 184, 198, 208, 234, 279, 288, 298, 333, 360, 377, 398, 408, 414, 478, 501, 516, 569, 578, 631, 652, 673, 725, 755, 803, 809, 841, 850, 862, 916, 929, 957, 964, 974, 1000, 1006, 1022, 1024, 1038, 1045, 1060, 1069, 1122, 1127, 1133, 1146, 1162, 1184, 1187, 1202, 1212, 1214, 1222, 1228, 1244, 1255, 1258, 1276, 1288, 1316, 1330, 1338, 1358, 1369, 1383, 1400, 1419, 1440, 1461, 1476, 1480, 1481, 1493, 1497, 1502, 1506, 1514, 1515, 1517, 1626, 1646, 1772, 2997, 3000, 3025, 3029, 3049, 3062, 3067, 3072, 3077, 3122, 3135, 3143, 3152, 3174, 3178, 3182, 3183, 3209, 3741
Zero-point energy: 850 kJ/mol
Entropy at 298.15 K (vibrations below 60 cm^-1 counted as 60): 600.5 J/(mol K)
Rotational constants (GHz): 0.568, 0.216, 0.196

### COC(=O)[C@@]1(OCc2cccnc2)[C@@H](OC)CC[C@@H]1O, C14H19NO5

Harmonic vibrations (cm^-1): 25, 31, 47, 49, 87, 107, 111, 123, 134, 150, 163, 177, 183, 214, 232, 267, 276, 324, 344, 365, 381, 390, 407, 420, 450, 473, 497, 536, 569, 633, 653, 700, 730, 742, 778, 807, 815, 829, 863, 909, 947, 960, 980, 985, 1003, 1014, 1021, 1026, 1032, 1049, 1059, 1083, 1098, 1119, 1136, 1143, 1166, 1175, 1184, 1189, 1206, 1218, 1223, 1246, 1253, 1258, 1264, 1275, 1287, 1294, 1312, 1339, 1362, 1367, 1372, 1397, 1410, 1423, 1466, 1478, 1482, 1485, 1496, 1500, 1507, 1508, 1515, 1516, 1518, 1624, 1647, 1790, 3017, 3020, 3024, 3034, 3069, 3080, 3088, 3092, 3098, 3126, 3146, 3147, 3154, 3156, 3173, 3184, 3186, 3207, 3777
Zero-point energy: 850 kJ/mol
Entropy at 298.15 K (vibrations below 60 cm^-1 counted as 60): 598.8 J/(mol K)
Rotational constants (GHz): 0.591, 0.218, 0.202